Calculated binding of pairs of molecules (gas phase, best geometry found, against the relaxed molecules far apart, ±0.1 kcal/mol):

pair	interaction energy (kcal/mol)	closest contact
OC[C@@H]1C[N@@]1[SiH3] with ethylene (C=C)	-2.3	H···C 2.58 Å
O=C=C/C=C/Br with acetamide (CC(N)=O)	-6.9	H···O 2.30 Å